**Computed conformers (gas phase, atoms numbered as in the SMILES, hydrogens last, ±0.1 kcal/mol)**

**CP(C)[C@@H]1CC[C@](O)(C(=O)O)[C@@H]1F**

conformer: shape | relative energy (kcal/mol)
1: C1-P2-C4-C5 -75°; C6-C7-O8-H25 -113°; C6-C7-C9-O10 109°; C7-C9-O11-H26 -11°; hydrogen bond O8-H···O10 1.98 Å | 0.00
2: C1-P2-C4-C5 -58°; C6-C7-O8-H25 -148°; C6-C7-C9-O10 144°; C7-C9-O11-H26 -178°; hydrogen bond O8-H···O10 2.07 Å | 0.11
3: C1-P2-C4-C5 35°; C6-C7-O8-H25 -154°; C6-C7-C9-O10 148°; C7-C9-O11-H26 -176°; hydrogen bond O8-H···O10 2.12 Å | 0.58
4: C1-P2-C4-C5 -180°; C6-C7-O8-H25 -153°; C6-C7-C9-O10 147°; C7-C9-O11-H26 -176°; hydrogen bond O8-H···O10 2.10 Å | 0.67
5: C1-P2-C4-C5 160°; C6-C7-O8-H25 -153°; C6-C7-C9-O10 147°; C7-C9-O11-H26 -176°; hydrogen bond O8-H···O10 2.11 Å | 1.30

**CP(C)[C@@H]1CC[C@](O)(C(=O)O)[C@H]1F**

1: C1-P2-C4-C5 -68°; C6-C7-O8-H25 -151°; C6-C7-C9-O10 133°; C7-C9-O11-H26 -177°; hydrogen bond O8-H···O10 2.13 Å | 0.00
2: C1-P2-C4-C5 66°; C6-C7-O8-H25 141°; C6-C7-C9-O10 -66°; C7-C9-O11-H26 2°; hydrogen bond O11-H···O8 1.95 Å | 0.34
3: C1-P2-C4-C5 -173°; C6-C7-O8-H25 172°; C6-C7-C9-O10 -45°; C7-C9-O11-H26 177° | 0.76
4: C1-P2-C4-C5 -58°; C6-C7-O8-H25 140°; C6-C7-C9-O10 -65°; C7-C9-O11-H26 2°; hydrogen bond O11-H···O8 1.95 Å | 0.83
5: C1-P2-C4-C5 67°; C6-C7-O8-H25 -155°; C6-C7-C9-O10 134°; C7-C9-O11-H26 -177°; hydrogen bond O8-H···O10 2.16 Å | 1.02

**CP(C)[C@@H]1CC[C@H](O)C1**

1: C1-P2-C4-C5 -174°; C6-C7-O8-H22 -55° | 0.00
2: C1-P2-C4-C5 -172°; C6-C7-O8-H22 -58° | 0.91
3: C1-P2-C4-C5 52°; C6-C7-O8-H22 61° | 0.93
4: C1-P2-C4-C5 -172°; C6-C7-O8-H22 65° | 1.04
5: C1-P2-C4-C5 172°; C6-C7-O8-H22 178° | 2.09

**CP(C)[C@@H]1CC[C@@H]1C(=O)NC[C@]1(C(=O)O)C[C@@H]([N+](=O)[O-])S1**

1: C1-P2-C4-C5 -76°; C6-C7-C8-O9 169°; C7-C8-N10-C11 -176°; C8-N10-C11-C12 93°; N10-C11-C12-C13 62°; hydrogen bond O15-H···O19 1.81 Å | 0.00
2: C1-P2-C4-C5 -69°; C6-C7-C8-O9 -15°; C7-C8-N10-C11 170°; C8-N10-C11-C12 102°; N10-C11-C12-C13 64°; hydrogen bond O15-H···O20 1.84 Å | 0.20
3: C1-P2-C4-C5 -164°; C6-C7-C8-O9 -144°; C7-C8-N10-C11 -168°; C8-N10-C11-C12 91°; N10-C11-C12-C13 -59° | 0.69
4: C1-P2-C4-C5 -178°; C6-C7-C8-O9 142°; C7-C8-N10-C11 -172°; C8-N10-C11-C12 -103°; N10-C11-C12-C13 -175° | 2.44
5: C1-P2-C4-C5 -68°; C6-C7-C8-O9 119°; C7-C8-N10-C11 172°; C8-N10-C11-C12 91°; N10-C11-C12-C13 -72° | 3.60

**CP(C)[C@@H]1CC[C@@]2(CCc3ccncc3)CCNC[C@@H]12**

1: C1-P2-C4-C5 -175°; C6-C7-C8-C9 75°; C7-C8-C9-C10 -62°; C8-C9-C10-C11 117°; C6 on C7 equatorial; C8 on C7 axial; C4 on C20 axial | 0.00
2: C1-P2-C4-C5 -68°; C6-C7-C8-C9 69°; C7-C8-C9-C10 -76°; C8-C9-C10-C11 -57°; C6 on C7 axial; C8 on C7 equatorial; C4 on C20 equatorial | 0.24
3: C1-P2-C4-C5 -57°; C6-C7-C8-C9 55°; C7-C8-C9-C10 75°; C8-C9-C10-C11 56°; C6 on C7 equatorial; C8 on C7 axial; C4 on C20 axial | 0.28
4: C1-P2-C4-C5 -175°; C6-C7-C8-C9 56°; C7-C8-C9-C10 76°; C8-C9-C10-C11 55°; C6 on C7 equatorial; C8 on C7 axial; C4 on C20 axial | 0.29
5: C1-P2-C4-C5 -169°; C6-C7-C8-C9 63°; C7-C8-C9-C10 178°; C8-C9-C10-C11 -96°; C6 on C7 axial; C8 on C7 equatorial; C4 on C20 equatorial | 0.45

**CP(C)[C@@H]1CC[C@@]2(CCc3ccncc3)CCNC[C@H]12**

1: C1-P2-C4-C5 -65°; C6-C7-C8-C9 72°; C7-C8-C9-C10 -176°; C8-C9-C10-C11 -99°; C6 on C7 equatorial; C8 on C7 axial; C4 on C20 equatorial | 0.00
2: C1-P2-C4-C5 -65°; C6-C7-C8-C9 76°; C7-C8-C9-C10 -172°; C8-C9-C10-C11 -99°; C6 on C7 equatorial; C8 on C7 axial; C4 on C20 equatorial | 0.36
3: C1-P2-C4-C5 -165°; C6-C7-C8-C9 81°; C7-C8-C9-C10 -68°; C8-C9-C10-C11 116°; C6 on C7 equatorial; C8 on C7 axial; C4 on C20 equatorial | 0.55
4: C1-P2-C4-C5 46°; C6-C7-C8-C9 78°; C7-C8-C9-C10 -170°; C8-C9-C10-C11 88°; C6 on C7 equatorial; C8 on C7 axial; C4 on C20 equatorial | 2.80